**Calculated bonds broken and formed (isolated molecules, 298.15 K, bond dissociation enthalpies in kJ/mol, ±2 kJ/mol)**

CC(N=O)c1ccc(Cl)cc1 + hydrogen peroxide, OO → CC(O)N=O + Oc1ccc(Cl)cc1: ΔH -247.4 kJ/mol
  broken: C-C in CC(N=O)c1ccc(Cl)cc1 301.1, O-O in hydrogen peroxide, OO 209.5
  formed: C-O in CC(O)N=O 291.4, C-O in Oc1ccc(Cl)cc1 466.6

c1cc(C2CCC2)no1 + hydrogen fluoride, F → fluorocyclobutane, FC1CCC1 + c1cnoc1: ΔH 53.5 kJ/mol
  broken: C-C in c1cc(C2CCC2)no1 461.9, F-H in hydrogen fluoride, F 570.3
  formed: C-F in fluorocyclobutane, FC1CCC1 488.4, C-H in c1cnoc1 490.3

O=C(OCCc1ccccc1)c1cccc(Cl)c1 + methane, C → ethylbenzene, CCc1ccccc1 + COC(=O)c1cccc(Cl)c1: ΔH 25.2 kJ/mol
  broken: C-C in O=C(OCCc1ccccc1)c1cccc(Cl)c1 327.2, C-H in methane, C 438.0
  formed: C-C in ethylbenzene, CCc1ccccc1 324.2, C-H in COC(=O)c1cccc(Cl)c1 415.8